Computed bonds broken and formed (gas phase, 298.15 K, bond dissociation enthalpies in kJ/mol, ±2 kJ/mol):

Cc1cc(CO)cs1 + ClCl → CCl + OCc1csc(Cl)c1: ΔH -63.7 kJ/mol
  broken: C-C in Cc1cc(CO)cs1 452.8, Cl-Cl in ClCl 242.0
  formed: C-Cl in CCl 349.7, C-Cl in OCc1csc(Cl)c1 408.8